Isomers (computed, isolated molecules, 298.15 K)

C12H15NO3 (±0.03 eV):

| isomer | relative enthalpy (eV) |
| --- | --- |
| CC(=O)CNC(=O)OCCc1ccccc1 | 0.000 |
| CC(=O)COC(=O)NCCc1ccccc1 | 0.007 |
| CC(=O)OCOC(=N)CCc1ccccc1 | 0.484 |
| CC(=O)OCC(=N)OCc1ccc(C)cc1 | 0.562 |

C7H8F3NO2 (±0.01 eV):

| isomer | relative enthalpy (eV) |
| --- | --- |
| C=CO[C@@H](/C=C/C(F)(F)F)C(N)=O | 0.000 |
| C=CO[C@@H](/C=C\C(F)(F)F)C(N)=O | 0.197 |

C7H11Br2NO6S (±0.012 eV):

| isomer | relative enthalpy (eV) |
| --- | --- |
| O=C(NCBr)[C@@]1(O)SOC[C@@]1(OCO)OCBr | 0.000 |
| O=C(NCBr)[C@@]1(O)SOC[C@]1(OCO)OCBr | 0.177 |

C7H10O6 (±0.02 eV):

| isomer | relative enthalpy (eV) |
| --- | --- |
| COC(=O)[C@@H](COC(C)=O)C(=O)O | 0.000 |
| COC(=O)CC(=O)OCCC(=O)O | 0.085 |
| CC(=O)OCOC(=O)COC(C)=O | 0.308 |
| COC(=O)CC(=O)OCOC(C)=O | 0.371 |
| COC(=O)COC(=O)COC(C)=O | 0.524 |
| COC(=O)COC(=O)CC(=O)OC | 0.649 |